## Bond lengths and angles, computed (isolated molecules, atoms numbered as in the SMILES, hydrogens last)

### CC(=O)O[C@@H](C=O)/C=C\Oc1ccccc1

| bond | length (Å) |
| --- | --- |
| C1-C2 | 1.496 |
| C2=O3 | 1.202 |
| C2-O4 | 1.355 |
| O4-C5 | 1.420 |
| C5-C6 | 1.522 |
| C6=O7 | 1.202 |
| C5-C8 | 1.494 |
| C8=C9 | 1.331 |
| C9-O10 | 1.365 |
| O10-C11 | 1.379 |
| C11:C12 | 1.389 |
| C12:C13 | 1.393 |
| C13:C14 | 1.388 |
| C14:C15 | 1.393 |
| C15:C16 | 1.387 |
| C16:C11 | 1.390 |

| angle | value (degrees) |
| --- | --- |
| C1-C2-O3 | 126.2 |
| C1-C2-O4 | 110.7 |
| O3-C2-O4 | 123.1 |
| C2-O4-C5 | 114.5 |
| O4-C5-C6 | 110.5 |
| O4-C5-C8 | 108.0 |
| C6-C5-C8 | 109.1 |
| C5-C6-O7 | 124.0 |
| C5-C8-C9 | 123.1 |
| C8-C9-O10 | 121.0 |
| C9-O10-C11 | 117.1 |
| O10-C11-C12 | 122.4 |
| O10-C11-C16 | 116.4 |
| C12-C11-C16 | 121.1 |

### CC(=O)O[C@@H](C=O)/C=C/P(C)C

| bond | length (Å) |
| --- | --- |
| C1-C2 | 1.496 |
| C2=O3 | 1.202 |
| C2-O4 | 1.354 |
| O4-C5 | 1.421 |
| C5-C6 | 1.523 |
| C6=O7 | 1.202 |
| C5-C8 | 1.496 |
| C8=C9 | 1.337 |
| C9-P10 | 1.810 |
| P10-C11 | 1.839 |
| P10-C12 | 1.832 |

| angle | value (degrees) |
| --- | --- |
| C1-C2-O3 | 126.1 |
| C1-C2-O4 | 110.9 |
| O3-C2-O4 | 123.0 |
| C2-O4-C5 | 114.5 |
| O4-C5-C6 | 110.2 |
| O4-C5-C8 | 108.1 |
| C6-C5-C8 | 109.1 |
| C5-C6-O7 | 123.9 |
| C5-C8-C9 | 123.1 |
| C8-C9-P10 | 126.7 |
| C9-P10-C11 | 98.5 |
| C9-P10-C12 | 101.2 |
| C11-P10-C12 | 99.9 |

### CC(=O)O[C@@H](C=O)/C=C\P(C)C

| bond | length (Å) |
| --- | --- |
| C1-C2 | 1.496 |
| C2=O3 | 1.202 |
| C2-O4 | 1.355 |
| O4-C5 | 1.420 |
| C5-C6 | 1.523 |
| C6=O7 | 1.201 |
| C5-C8 | 1.498 |
| C8=C9 | 1.337 |
| C9-P10 | 1.820 |
| P10-C11 | 1.836 |
| P10-C12 | 1.839 |

| angle | value (degrees) |
| --- | --- |
| C1-C2-O3 | 126.2 |
| C1-C2-O4 | 110.9 |
| O3-C2-O4 | 123.0 |
| C2-O4-C5 | 114.4 |
| O4-C5-C6 | 110.5 |
| O4-C5-C8 | 107.4 |
| C6-C5-C8 | 108.8 |
| C5-C6-O7 | 124.0 |
| C5-C8-C9 | 125.1 |
| C8-C9-P10 | 124.9 |
| C9-P10-C11 | 98.4 |
| C9-P10-C12 | 98.5 |
| C11-P10-C12 | 98.8 |